A relaxed molecule, computed positions (bohr). Atoms in no particular order

{"atoms": ["H", "C", "O", "H", "H", "C", "C", "H", "H", "H", "S", "H", "S", "H", "C", "H", "H", "H", "C", "H", "C", "O", "C", "O", "O"],
 "positions": [[2.016, 2.866, 1.361], [5.39, 4.085, -2.364], [-1.062, -1.627, 4.465], [-6.306, -1.776, 5.258], [0.415, -2.638, -3.319], [-5.839, -1.245, 3.328], [2.529, -0.994, -0.244], [4.196, -1.139, -1.44], [-7.214, -2.014, 2.015], [3.032, -1.536, 1.674], [-2.878, -2.64, 2.717], [6.389, 2.325, -1.999], [2.141, 3.447, -3.104], [-5.674, 0.794, 3.142], [-1.429, 1.341, -0.116], [5.482, 5.349, -0.744], [6.174, 5.007, -4.026], [-3.686, -1.771, -1.573], [0.397, -2.687, -1.264], [0.561, -4.639, -0.64], [1.426, 1.674, -0.211], [-2.947, 3.025, 0.098], [-2.057, -1.46, -0.355], [-3.206, -5.32, 2.525], [2.151, 1.568, -5.183]]}

Bonds of each atom but hydrogen, with their lengths:
C2: H12 2.056, S13 3.393, H16 2.057, H17 2.056
O3: S11 2.717
C6: H4 2.055, H9 2.051, S11 3.330, H14 2.054
C7: H8 2.057, H10 2.056, C19 2.907, C21 2.887
S11: O3 2.717, C6 3.330, C23 3.392, O24 2.707
S13: C2 3.393, C21 3.468, O25 2.802
C15: C21 2.876, O22 2.277, C23 2.880
C19: H5 2.056, C7 2.907, H20 2.056, C23 2.890
C21: H1 2.059, C7 2.887, S13 3.468, C15 2.876
O22: C15 2.277
C23: S11 3.392, C15 2.880, H18 2.058, C19 2.890
O24: S11 2.707
O25: S13 2.802

Double bonds: O3=S11, S11=O24, S13=O25, C15=O22

C23 [C@@H]: H18, S11, C15 clockwise seen from C19

SMILES: C[S@@](=O)[C@@H]1CC[C@@H](S(C)(=O)=O)C1=O

Atoms in the order of the SMILES: C2, S13, O25, C21, C7, C19, C23, S11, C6, O3, O24, C15, O22